Bond lengths and angles, calculated (isolated molecules, atoms numbered as in the SMILES, hydrogens last):

**CSc1cc(N)no1**

{"bond": "C1-S2", "length_angstrom": 1.804}
{"bond": "S2-C3", "length_angstrom": 1.736}
{"bond": "C3:C4", "length_angstrom": 1.358}
{"bond": "C4:C5", "length_angstrom": 1.423}
{"bond": "C5-N6", "length_angstrom": 1.382}
{"bond": "C5:N7", "length_angstrom": 1.310}
{"bond": "N7:O8", "length_angstrom": 1.411}
{"bond": "O8:C3", "length_angstrom": 1.341}

{"angle": "C1-S2-C3", "value_degrees": 99.9}
{"angle": "S2-C3-C4", "value_degrees": 130.5}
{"angle": "S2-C3-O8", "value_degrees": 118.7}
{"angle": "C4-C3-O8", "value_degrees": 110.8}
{"angle": "C3-C4-C5", "value_degrees": 103.1}
{"angle": "C4-C5-N6", "value_degrees": 126.6}
{"angle": "C4-C5-N7", "value_degrees": 112.5}
{"angle": "N6-C5-N7", "value_degrees": 120.8}
{"angle": "C5-N7-O8", "value_degrees": 105.1}
{"angle": "N7-O8-C3", "value_degrees": 108.5}

**CO/C=N\OC(=O)CC=O**

{"bond": "C1-O2", "length_angstrom": 1.428}
{"bond": "O2-C3", "length_angstrom": 1.332}
{"bond": "C3=N4", "length_angstrom": 1.274}
{"bond": "N4-O5", "length_angstrom": 1.417}
{"bond": "O5-C6", "length_angstrom": 1.359}
{"bond": "C6=O7", "length_angstrom": 1.195}
{"bond": "C6-C8", "length_angstrom": 1.508}
{"bond": "C8-C9", "length_angstrom": 1.513}
{"bond": "C9=O10", "length_angstrom": 1.205}

{"angle": "C1-O2-C3", "value_degrees": 114.3}
{"angle": "O2-C3-N4", "value_degrees": 125.7}
{"angle": "C3-N4-O5", "value_degrees": 108.8}
{"angle": "N4-O5-C6", "value_degrees": 111.8}
{"angle": "O5-C6-O7", "value_degrees": 126.1}
{"angle": "O5-C6-C8", "value_degrees": 109.1}
{"angle": "O7-C6-C8", "value_degrees": 124.8}
{"angle": "C6-C8-C9", "value_degrees": 110.8}
{"angle": "C8-C9-O10", "value_degrees": 122.7}

**CC(C)N1CC[C@H](N(C)C)C1**

{"bond": "C1-C2", "length_angstrom": 1.522}
{"bond": "C2-C3", "length_angstrom": 1.522}
{"bond": "C2-N4", "length_angstrom": 1.459}
{"bond": "N4-C5", "length_angstrom": 1.462}
{"bond": "C5-C6", "length_angstrom": 1.530}
{"bond": "C6-C7", "length_angstrom": 1.541}
{"bond": "C7-N8", "length_angstrom": 1.457}
{"bond": "N8-C9", "length_angstrom": 1.454}
{"bond": "N8-C10", "length_angstrom": 1.454}
{"bond": "C7-C11", "length_angstrom": 1.526}
{"bond": "C11-N4", "length_angstrom": 1.457}

{"angle": "C1-C2-C3", "value_degrees": 109.7}
{"angle": "C1-C2-N4", "value_degrees": 110.7}
{"angle": "C3-C2-N4", "value_degrees": 110.4}
{"angle": "C2-N4-C5", "value_degrees": 113.4}
{"angle": "C2-N4-C11", "value_degrees": 113.8}
{"angle": "C5-N4-C11", "value_degrees": 103.4}
{"angle": "N4-C5-C6", "value_degrees": 104.4}
{"angle": "C5-C6-C7", "value_degrees": 104.8}
{"angle": "C6-C7-N8", "value_degrees": 112.7}
{"angle": "C6-C7-C11", "value_degrees": 103.3}
{"angle": "N8-C7-C11", "value_degrees": 113.1}
{"angle": "C7-N8-C9", "value_degrees": 110.1}
{"angle": "C7-N8-C10", "value_degrees": 110.8}
{"angle": "C9-N8-C10", "value_degrees": 108.9}

**CC(C)N1CCCN[C@H]1C**

{"bond": "C1-C2", "length_angstrom": 1.523}
{"bond": "C2-C3", "length_angstrom": 1.530}
{"bond": "C2-N4", "length_angstrom": 1.471}
{"bond": "N4-C5", "length_angstrom": 1.461}
{"bond": "C5-C6", "length_angstrom": 1.519}
{"bond": "C6-C7", "length_angstrom": 1.521}
{"bond": "C7-N8", "length_angstrom": 1.458}
{"bond": "N8-C9", "length_angstrom": 1.454}
{"bond": "C9-C10", "length_angstrom": 1.517}
{"bond": "C9-N4", "length_angstrom": 1.472}

{"angle": "C1-C2-C3", "value_degrees": 110.6}
{"angle": "C1-C2-N4", "value_degrees": 110.9}
{"angle": "C3-C2-N4", "value_degrees": 114.8}
{"angle": "C2-N4-C5", "value_degrees": 113.2}
{"angle": "C2-N4-C9", "value_degrees": 114.7}
{"angle": "C5-N4-C9", "value_degrees": 109.3}
{"angle": "N4-C5-C6", "value_degrees": 110.2}
{"angle": "C5-C6-C7", "value_degrees": 109.2}
{"angle": "C6-C7-N8", "value_degrees": 112.3}
{"angle": "C7-N8-C9", "value_degrees": 112.2}
{"angle": "N8-C9-C10", "value_degrees": 108.1}
{"angle": "N8-C9-N4", "value_degrees": 111.1}
{"angle": "C10-C9-N4", "value_degrees": 112.6}

**C=Cc1cccc(S(C)(=O)=O)c1S**

{"bond": "C1=C2", "length_angstrom": 1.336}
{"bond": "C2-C3", "length_angstrom": 1.472}
{"bond": "C3:C4", "length_angstrom": 1.397}
{"bond": "C4:C5", "length_angstrom": 1.385}
{"bond": "C5:C6", "length_angstrom": 1.387}
{"bond": "C6:C7", "length_angstrom": 1.392}
{"bond": "C7-S8", "length_angstrom": 1.775}
{"bond": "S8-C9", "length_angstrom": 1.764}
{"bond": "S8=O10", "length_angstrom": 1.432}
{"bond": "S8=O11", "length_angstrom": 1.439}
{"bond": "C7:C12", "length_angstrom": 1.407}
{"bond": "C12-S13", "length_angstrom": 1.767}
{"bond": "C12:C3", "length_angstrom": 1.409}

{"angle": "C1-C2-C3", "value_degrees": 123.9}
{"angle": "C2-C3-C4", "value_degrees": 119.9}
{"angle": "C2-C3-C12", "value_degrees": 120.8}
{"angle": "C4-C3-C12", "value_degrees": 119.3}
{"angle": "C3-C4-C5", "value_degrees": 121.6}
{"angle": "C4-C5-C6", "value_degrees": 119.4}
{"angle": "C5-C6-C7", "value_degrees": 120.0}
{"angle": "C6-C7-S8", "value_degrees": 115.3}
{"angle": "C6-C7-C12", "value_degrees": 121.2}
{"angle": "S8-C7-C12", "value_degrees": 123.5}
{"angle": "C7-S8-C9", "value_degrees": 103.2}
{"angle": "C7-S8-O10", "value_degrees": 107.8}
{"angle": "C7-S8-O11", "value_degrees": 109.5}
{"angle": "C9-S8-O10", "value_degrees": 107.9}

**N#CC[C@H]1CCOC1=O**

{"bond": "N1#C2", "length_angstrom": 1.156}
{"bond": "C2-C3", "length_angstrom": 1.462}
{"bond": "C3-C4", "length_angstrom": 1.523}
{"bond": "C4-C5", "length_angstrom": 1.522}
{"bond": "C5-C6", "length_angstrom": 1.523}
{"bond": "C6-O7", "length_angstrom": 1.441}
{"bond": "O7-C8", "length_angstrom": 1.350}
{"bond": "C8=O9", "length_angstrom": 1.196}
{"bond": "C8-C4", "length_angstrom": 1.520}

{"angle": "N1-C2-C3", "value_degrees": 177.7}
{"angle": "C2-C3-C4", "value_degrees": 111.1}
{"angle": "C3-C4-C5", "value_degrees": 116.8}
{"angle": "C3-C4-C8", "value_degrees": 110.8}
{"angle": "C5-C4-C8", "value_degrees": 102.5}
{"angle": "C4-C5-C6", "value_degrees": 101.3}
{"angle": "C5-C6-O7", "value_degrees": 105.3}
{"angle": "C6-O7-C8", "value_degrees": 110.2}
{"angle": "O7-C8-O9", "value_degrees": 123.2}
{"angle": "O7-C8-C4", "value_degrees": 109.4}
{"angle": "O9-C8-C4", "value_degrees": 127.3}